## Calculated bond strengths of CN(c1nnc(N)cc1S(C)(=O)=O)C1(O)CCCC1 (isolated molecules, 298.15 K, machine-learned potential, ±3 kJ/mol)

bond: radicals formed; bond dissociation enthalpy (kJ/mol)
C-N: methyl radical ([CH3]) + CS(=O)(=O)c1cc(N)nnc1[N]C1(O)CCCC1; 299.6
C-N: C[N]C1(O)CCCC1 + CS(=O)(=O)c1[c]nnc(N)c1; 417.5
C-N: CN(c1nn[c]cc1S(C)(=O)=O)C1(O)CCCC1 + amino radical ([NH2]); 451.0
C-S: CN(c1[c]cc(N)nn1)C1(O)CCCC1 + C[S](=O)=O; 330.4
C-S: CN(c1nnc(N)cc1[S](=O)=O)C1(O)CCCC1 + methyl radical ([CH3]); 309.2
C-N: C[N]c1nnc(N)cc1S(C)(=O)=O + O[C]1CCCC1; 310.7
C-O: CN([C]1CCCC1)c1nnc(N)cc1S(C)(=O)=O + hydroxyl radical ([OH]); 407.3
C-H: [CH2]N(c1nnc(N)cc1S(C)(=O)=O)C1(O)CCCC1 + hydrogen atom ([H]); 403.9
N-H: CN(c1nnc([NH])cc1S(C)(=O)=O)C1(O)CCCC1 + hydrogen atom ([H]); 402.7
C-H: CN(c1nnc(N)[c]c1S(C)(=O)=O)C1(O)CCCC1 + hydrogen atom ([H]); 472.7
C-H: [CH2]S(=O)(=O)c1cc(N)nnc1N(C)C1(O)CCCC1 + hydrogen atom ([H]); 436.6
O-H: CN(c1nnc(N)cc1S(C)(=O)=O)C1([O])CCCC1 + hydrogen atom ([H]); 452.8
C-H: CN(c1nnc(N)cc1S(C)(=O)=O)C1(O)[CH]CCC1 + hydrogen atom ([H]); 413.9
C-H: CN(c1nnc(N)cc1S(C)(=O)=O)C1(O)C[CH]CC1 + hydrogen atom ([H]); 404.3